Tautomers, computed (isolated molecules, 298.15 K, from a machine-learned potential, ±0.5 kcal/mol)

{"tautomer_a": "CC(=O)NC1CCN(S)CC1", "tautomer_b": "CC(O)=NC1CCN(S)CC1", "delta_h_a_to_b_kcal_per_mol": 17.2, "delta_g_a_to_b_kcal_per_mol": 18.4, "b_at_equilibrium": "<1"}
{"tautomer_a": "CC(=O)NC1CCN(S)CC1", "tautomer_b": "C=C(O)NC1CCN(S)CC1", "delta_h_a_to_b_kcal_per_mol": 24.8, "delta_g_a_to_b_kcal_per_mol": 25.8, "b_at_equilibrium": "<1"}